Relaxed molecules, calculated positions (Å). Atoms in no particular order

21
C6H11N3O
N 0.063 -0.816 0.169
H 2.551 -2.467 0.738
H -0.416 -1.372 0.854
H 0.579 -0.028 -2.300
H 1.399 -1.988 1.997
O 2.062 -0.064 -0.576
N -3.212 -0.818 -0.363
H -0.266 1.425 1.624
H -0.917 2.945 1.029
H 2.877 -1.040 1.715
H -1.294 1.968 -1.219
C -0.733 -0.032 -0.791
C -2.131 -0.468 -0.575
N -0.397 -0.272 -2.175
H 0.393 1.764 -0.759
C 1.422 -0.753 0.202
C 2.089 -1.619 1.241
H -0.503 -1.252 -2.402
H -1.974 1.546 1.188
C -0.967 1.864 0.916
C -0.628 1.476 -0.513

Bonds of each atom but hydrogen, with their lengths:
N1: H3 1.004, C12 1.473, C16 1.361
O6: C16 1.220
N7: C13 1.156
C12: N1 1.473, C13 1.480, N14 1.444, C21 1.537
C13: N7 1.156, C12 1.480
N14: H4 1.014, C12 1.444, H18 1.012
C16: N1 1.361, O6 1.220, C17 1.508
C17: H2 1.089, H5 1.088, H10 1.087, C16 1.508
C20: H8 1.089, H9 1.088, H19 1.090, C21 1.519
C21: H11 1.088, C12 1.537, H15 1.089, C20 1.519

Double bond: O6=C16
Triple bond: N7#C13

SMILES: CC[C@](N)(C#N)NC(C)=O

Atoms in the order of the SMILES: C20, C21, C12, N14, C13, N7, N1, C16, C17, O6

---

19
C7H10N2
H -0.983 1.113 0.188
C 0.639 0.629 2.168
C -0.506 0.389 -0.460
H 2.410 -1.881 0.785
H 1.329 0.695 3.005
C -1.032 0.209 -1.782
H -0.543 -0.522 -2.416
H 2.735 -1.048 2.308
C -2.566 0.645 -3.606
H 0.995 -1.063 -0.714
H 0.481 1.630 1.771
H -2.616 1.623 -1.701
N 1.216 -0.218 1.150
C 1.950 -1.372 1.628
C 0.564 -0.330 -0.042
H 1.303 -2.081 2.154
H -0.321 0.240 2.528
C -2.090 0.880 -2.285
N -2.966 0.464 -4.680

Bonds of each atom but hydrogen, with their lengths:
C2: H5 1.087, H11 1.088, N13 1.445, H17 1.097
C3: H1 1.082, C6 1.434, C15 1.355
C6: C3 1.434, H7 1.084, C18 1.350
C9: C18 1.424, N19 1.160
N13: C2 1.445, C14 1.449, C15 1.363
C14: H4 1.087, H8 1.088, N13 1.449, H16 1.095
C15: C3 1.355, H10 1.084, N13 1.363
C18: C6 1.350, C9 1.424, H12 1.082
N19: C9 1.160

Double bonds: C3=C15, C6=C18
Triple bond: C9#N19

C15=C3 E: N13 and C6 on opposite sides
C6=C18 E: C3 and C9 on opposite sides

SMILES: CN(C)/C=C/C=C/C#N

Atoms in the order of the SMILES: C14, N13, C2, C15, C3, C6, C18, C9, N19

---

28
C9H15NO3
C 1.289 0.838 -2.898
H -4.198 3.282 -0.304
H 2.204 0.271 -2.747
H 3.100 -3.093 2.275
H 1.529 1.712 -3.501
H 0.565 0.226 -3.430
H -1.703 -1.380 1.393
C -3.525 2.467 -0.081
H 0.887 0.188 0.791
C 0.245 -0.598 1.166
C 0.902 -1.751 1.841
H -1.826 3.465 -0.818
H 1.548 -1.402 2.657
H 1.758 -4.219 1.976
H -0.422 1.875 0.557
H 3.005 -3.975 0.734
C 0.793 1.303 -1.553
H -1.113 0.744 -2.065
C -1.204 1.504 -0.109
H 0.152 -2.424 2.276
O -1.858 0.388 0.457
C 2.424 -3.485 1.509
N -0.543 1.140 -1.338
O 1.534 1.802 -0.725
O 1.691 -2.451 0.895
C -2.229 2.569 -0.363
H -3.930 1.579 0.377
C -1.080 -0.574 1.028

Bonds of each atom but hydrogen, with their lengths:
C1: H3 1.087, H5 1.089, H6 1.087, C17 1.507
C8: H2 1.080, C26 1.330, H27 1.078
C10: H9 1.082, C11 1.489, C28 1.332
C11: C10 1.489, H13 1.098, H20 1.098, O25 1.417
C17: C1 1.507, N23 1.363, O24 1.218
C19: H15 1.092, O21 1.412, N23 1.442, C26 1.500
O21: C19 1.412, C28 1.363
C22: H4 1.094, H14 1.096, H16 1.085, O25 1.408
N23: C17 1.363, H18 1.005, C19 1.442
O24: C17 1.218
O25: C11 1.417, C22 1.408
C26: C8 1.330, H12 1.083, C19 1.500
C28: H7 1.082, C10 1.332, O21 1.363

Double bonds: C8=C26, C10=C28, C17=O24

C19 [C@H]: H15, N23, O21 anticlockwise seen from C26
C28=C10 E: O21 and C11 on opposite sides

SMILES: C=C[C@H](NC(C)=O)O/C=C/COC

Atoms in the order of the SMILES: C8, C26, C19, N23, C17, C1, O24, O21, C28, C10, C11, O25, C22